**Computed geometry and vibrations (isolated molecules, Å, at the energy minimum)**

C[C@@H](/N=C/c1cccnc1)[C@@]1(Cl)CCCSC1, C13H17ClN2S

Harmonic vibrations (cm^-1): 26, 39, 41, 100, 115, 121, 146, 184, 209, 222, 244, 269, 279, 307, 343, 348, 374, 398, 410, 448, 463, 499, 545, 572, 626, 642, 684, 696, 721, 804, 811, 822, 849, 869, 888, 912, 942, 945, 960, 974, 997, 1014, 1016, 1043, 1049, 1057, 1073, 1095, 1123, 1132, 1136, 1165, 1200, 1215, 1230, 1256, 1259, 1279, 1290, 1315, 1324, 1339, 1362, 1370, 1387, 1392, 1406, 1410, 1454, 1460, 1469, 1484, 1491, 1501, 1509, 1519, 1617, 1640, 1697, 2982, 3012, 3028, 3033, 3040, 3050, 3053, 3079, 3096, 3109, 3123, 3129, 3144, 3155, 3177, 3198, 3212
Zero-point energy: 176.2 kcal/mol
Entropy at 298.15 K (vibrations below 60 cm^-1 counted as 60): 537.1 J/(mol K)
Rotational constants (GHz): 0.743, 0.181, 0.166

34
C[C@@H](/N=C/c1cccnc1)[C@@]1(Cl)CCCSC1
C 0.3222 1.2769 2.6647
C 0.8140 0.7676 1.3167
N -0.1034 -0.2699 0.8663
C 0.3006 -1.4719 0.9589
C -0.5347 -2.6124 0.5693
C -1.8314 -2.4565 0.0781
C -2.5444 -3.5896 -0.2687
C -1.9416 -4.8371 -0.1114
N -0.7049 -5.0080 0.3573
C -0.0286 -3.9052 0.6860
C 0.9040 1.8564 0.2216
Cl 2.2006 2.9963 0.7510
C 1.3358 1.2200 -1.0978
C 1.4580 2.1843 -2.2706
C 0.1376 2.8737 -2.5743
S -0.4201 3.8918 -1.1924
C -0.4100 2.6176 0.0823
H -0.7331 1.5390 2.6145
H 0.8955 2.1438 2.9855
H 0.4341 0.4892 3.4080
H 1.8288 0.3646 1.4328
H 1.3022 -1.7136 1.3342
H -2.2482 -1.4640 -0.0184
H -3.5516 -3.5212 -0.6529
H -2.4777 -5.7399 -0.3737
H 0.9758 -4.0572 1.0652
H 2.2821 0.7004 -0.9343
H 0.5867 0.4608 -1.3388
H 1.7775 1.6205 -3.1499
H 2.2216 2.9342 -2.0633
H 0.2323 3.5536 -3.4196
H -0.6346 2.1402 -2.8169
H -0.6521 3.1314 1.0103
H -1.1929 1.8843 -0.1197

C[C@@H](/N=C\c1cccnc1)[C@@]1(Cl)CCCSC1, C13H17ClN2S

Harmonic vibrations (cm^-1): 20, 39, 58, 104, 110, 146, 151, 173, 204, 221, 248, 265, 299, 309, 349, 370, 389, 402, 420, 436, 471, 487, 573, 591, 626, 646, 694, 720, 732, 801, 807, 811, 841, 850, 886, 890, 933, 937, 955, 959, 986, 1007, 1011, 1042, 1051, 1061, 1072, 1095, 1113, 1134, 1142, 1164, 1198, 1201, 1232, 1244, 1258, 1276, 1291, 1316, 1325, 1347, 1363, 1383, 1390, 1394, 1407, 1418, 1455, 1461, 1469, 1485, 1491, 1498, 1511, 1516, 1616, 1635, 1689, 3027, 3030, 3034, 3040, 3052, 3056, 3080, 3090, 3096, 3109, 3121, 3127, 3146, 3156, 3181, 3205, 3221
Zero-point energy: 176.5 kcal/mol
Entropy at 298.15 K (vibrations below 60 cm^-1 counted as 60): 533.1 J/(mol K)
Rotational constants (GHz): 0.813, 0.197, 0.188

34
C[C@@H](/N=C\c1cccnc1)[C@@]1(Cl)CCCSC1
C -1.4062 2.1214 0.1845
C -0.6290 0.8111 0.1692
N 0.7847 1.1271 0.3112
C 1.5860 1.0627 -0.6770
C 1.3526 0.6808 -2.0897
C 0.2377 1.0285 -2.8522
C 0.1725 0.6071 -4.1720
C 1.2178 -0.1496 -4.6879
N 2.3043 -0.4797 -3.9853
C 2.3583 -0.0548 -2.7242
C -1.0119 -0.1508 1.3233
Cl -2.7233 -0.6428 1.0153
C -0.1380 -1.4011 1.2500
C -0.4027 -2.4388 2.3333
C -0.1689 -1.8719 3.7244
S -1.3060 -0.5200 4.0941
C -0.9200 0.5331 2.6827
H -1.1162 2.7249 1.0423
H -1.1791 2.7021 -0.7084
H -2.4775 1.9367 0.2184
H -0.8451 0.2616 -0.7520
H 2.6285 1.2819 -0.4476
H -0.5528 1.6351 -2.4368
H -0.6719 0.8630 -4.7948
H 1.1898 -0.4979 -5.7117
H 3.2538 -0.3181 -2.1724
H -0.2592 -1.8463 0.2603
H 0.8982 -1.0617 1.3300
H -1.4252 -2.8093 2.2583
H 0.2692 -3.2849 2.1735
H 0.8593 -1.5190 3.8303
H -0.3474 -2.6230 4.4923
H -1.6234 1.3612 2.7396
H 0.0910 0.9316 2.7793